Computed enthalpies of isomers (isolated molecules, 298.15 K, ±0.3 kcal/mol)

C10H10N2O3:

isomer: ΔH relative to the lowest isomer listed (kcal/mol)
- Nc1ccc(CC(=O)O/N=C\C=O)cc1: 3.2
- Nc1ccc(CC(=O)O/N=C/C=O)cc1: 0.0

C16H18N4O2:

- C[C@@H](c1nccnn1)[C@H]1CC[C@H](C(=O)Oc2ccncc2)C1: 2.2
- C[C@@H](c1nccnn1)[C@H]1CC[C@@H](C(=O)Oc2ccncc2)C1: 0.6
- C[C@@H](c1nccnn1)[C@@H]1CC[C@@H](C(=O)Oc2ccncc2)C1: 2.2
- C[C@@H](c1nccnn1)[C@@H]1CC[C@H](C(=O)Oc2ccncc2)C1: 0.0